Acidities of N#CCCc1cccc(S)c1 (calculated, gas phase, 298.15 K, from a machine-learned potential, ±2 kJ/mol)

ion formed: atom; deprotonation enthalpy (kJ/mol)
N#CCCc1cccc([S-])c1: S; 1394
N#C[CH-]Cc1cccc(S)c1: C; 1536